**Bond dissociation enthalpy by substituent, computed (gas phase, 298.15 K, ±2 kJ/mol)**

substituent: molecule, product, bond dissociation enthalpy (kJ/mol)
4-(trifluoromethyl)phenyl: O=C(O)CCC(F)c1ccc(C(F)(F)F)cc1, O=C(O)CC[CH]c1ccc(C(F)(F)F)cc1 + [F], 430.5
mercapto: O=C(O)CCC(F)S, O=C(O)CC[CH]S + [F], 452.1
H: O=C(O)CCCF, [CH2]CCC(=O)O + [F], 476.0
dimethylamino: CN(C)C(F)CCC(=O)O, CN(C)[CH]CCC(=O)O + [F], 476.1
methoxymethyl: COCC(F)CCC(=O)O, COC[CH]CCC(=O)O + [F], 480.5
hydroxy: O=C(O)CCC(O)F, O=C(O)CC[CH]O + [F], 490.9
acetoxy: CC(=O)OC(F)CCC(=O)O, CC(=O)O[CH]CCC(=O)O + [F], 492.2

substituent: molecule | product | bond dissociation enthalpy (kJ/mol)
dimethylamino: C#Cc1ncccc1N(C)C | C#Cc1nc[c]cc1N(C)C + [H] | 471.0
methoxy: C#Cc1ncccc1OC | C#Cc1nc[c]cc1OC + [H] | 472.5
amino: C#Cc1ncccc1N | C#Cc1nc[c]cc1N + [H] | 472.9
tert-butyl: C#Cc1ncccc1C(C)(C)C | C#Cc1nc[c]cc1C(C)(C)C + [H] | 472.9
isopropyl: C#Cc1ncccc1C(C)C | C#Cc1nc[c]cc1C(C)C + [H] | 473.4
benzyl: C#Cc1ncccc1Cc1ccccc1 | C#Cc1nc[c]cc1Cc1ccccc1 + [H] | 473.6
hydroxy: C#Cc1ncccc1O | C#Cc1nc[c]cc1O + [H] | 473.6
cyclopropyl: C#Cc1ncccc1C1CC1 | C#Cc1nc[c]cc1C1CC1 + [H] | 473.7
ethyl: C#Cc1ncccc1CC | C#Cc1nc[c]cc1CC + [H] | 473.8
methylthio: C#Cc1ncccc1SC | C#Cc1nc[c]cc1SC + [H] | 473.8
acetamido: C#Cc1ncccc1NC(C)=O | C#Cc1nc[c]cc1NC(C)=O + [H] | 473.9
methyl: C#Cc1ncccc1C | C#Cc1nc[c]cc1C + [H] | 474.0
aminomethyl: C#Cc1ncccc1CN | C#Cc1nc[c]cc1CN + [H] | 474.0
hydroxymethyl: C#Cc1ncccc1CO | C#Cc1nc[c]cc1CO + [H] | 474.1
vinyl: C#Cc1ncccc1C=C | C#Cc1nc[c]cc1C=C + [H] | 474.3
phenyl: C#Cc1ncccc1-c1ccccc1 | C#Cc1nc[c]cc1-c1ccccc1 + [H] | 474.4
mercapto: C#Cc1ncccc1S | C#Cc1nc[c]cc1S + [H] | 474.6
bromo: C#Cc1ncccc1Br | C#Cc1nc[c]cc1Br + [H] | 474.9
acetoxy: C#Cc1ncccc1OC(C)=O | C#Cc1nc[c]cc1OC(C)=O + [H] | 474.9
fluoro: C#Cc1ncccc1F | C#Cc1nc[c]cc1F + [H] | 475.0
chloro: C#Cc1ncccc1Cl | C#Cc1nc[c]cc1Cl + [H] | 475.1
H: 2-ethynylpyridine, C#Cc1ccccn1 | C#Cc1cc[c]cn1 + [H] | 475.4
acetyl: C#Cc1ncccc1C(C)=O | C#Cc1nc[c]cc1C(C)=O + [H] | 475.6
ethynyl: C#Cc1cccnc1C#C | C#Cc1c[c]cnc1C#C + [H] | 475.7
carbamoyl: C#Cc1ncccc1C(N)=O | C#Cc1nc[c]cc1C(N)=O + [H] | 475.9
formyl: C#Cc1ncccc1C=O | C#Cc1nc[c]cc1C=O + [H] | 476.1
methoxycarbonyl: C#Cc1ncccc1C(=O)OC | C#Cc1nc[c]cc1C(=O)OC + [H] | 476.7
carboxy: C#Cc1ncccc1C(=O)O | C#Cc1nc[c]cc1C(=O)O + [H] | 476.7
methylsulfonyl: C#Cc1ncccc1S(C)(=O)=O | C#Cc1nc[c]cc1S(C)(=O)=O + [H] | 477.5
trifluoromethyl: C#Cc1ncccc1C(F)(F)F | C#Cc1nc[c]cc1C(F)(F)F + [H] | 477.8
cyano: C#Cc1ncccc1C#N | C#Cc1nc[c]cc1C#N + [H] | 478.2
nitro: C#Cc1ncccc1[N+](=O)[O-] | C#Cc1nc[c]cc1[N+](=O)[O-] + [H] | 478.6

ethyl: CCCC(O)CO | CCCC([O])CO + [H] | 442.8
benzyl: OCC(O)CCc1ccccc1 | [O]C(CO)CCc1ccccc1 + [H] | 443.1
methyl: CCC(O)CO | CCC([O])CO + [H] | 443.3
isopropyl: CC(C)CC(O)CO | CC(C)CC([O])CO + [H] | 443.9
H: CC(O)CO | CC([O])CO + [H] | 444.2
tert-butyl: CC(C)(C)CC(O)CO | CC(C)(C)CC([O])CO + [H] | 445.0
cyclopropyl: OCC(O)CC1CC1 | [O]C(CO)CC1CC1 + [H] | 445.5
dimethylamino: CN(C)CC(O)CO | CN(C)CC([O])CO + [H] | 446.9
hydroxymethyl: OCCC(O)CO | [O]C(CO)CCO + [H] | 447.9
phenyl: OCC(O)Cc1ccccc1 | [O]C(CO)Cc1ccccc1 + [H] | 449.2
carbamoyl: NC(=O)CC(O)CO | NC(=O)CC([O])CO + [H] | 449.8
hydroxy: glycerol, OCC(O)CO | [O]C(CO)CO + [H] | 450.2
methylsulfonyl: CS(=O)(=O)CC(O)CO | CS(=O)(=O)CC([O])CO + [H] | 450.2
methoxy: COCC(O)CO | COCC([O])CO + [H] | 450.9
trifluoromethyl: OCC(O)CC(F)(F)F | [O]C(CO)CC(F)(F)F + [H] | 452.2
vinyl: C=CCC(O)CO | C=CCC([O])CO + [H] | 452.5
aminomethyl: NCCC(O)CO | NCCC([O])CO + [H] | 452.6
mercapto: OCC(O)CS | [O]C(CO)CS + [H] | 452.8
cyano: N#CCC(O)CO | N#CCC([O])CO + [H] | 452.8
amino: NCC(O)CO | NCC([O])CO + [H] | 453.0
ethynyl: C#CCC(O)CO | C#CCC([O])CO + [H] | 453.0
chloro: OCC(O)CCl | [O]C(CO)CCl + [H] | 453.4
fluoro: OCC(O)CF | [O]C(CO)CF + [H] | 453.6
acetyl: CC(=O)CC(O)CO | CC(=O)CC([O])CO + [H] | 453.9
methylthio: CSCC(O)CO | CSCC([O])CO + [H] | 453.9
acetamido: CC(=O)NCC(O)CO | CC(=O)NCC([O])CO + [H] | 455.1
bromo: OCC(O)CBr | [O]C(CO)CBr + [H] | 455.4
carboxy: O=C(O)CC(O)CO | [O]C(CO)CC(=O)O + [H] | 456.4
formyl: O=CCC(O)CO | [O]C(CO)CC=O + [H] | 457.0
acetoxy: CC(=O)OCC(O)CO | CC(=O)OCC([O])CO + [H] | 457.4
methoxycarbonyl: COC(=O)CC(O)CO | COC(=O)CC([O])CO + [H] | 460.9
nitro: O=[N+]([O-])CC(O)CO | [O]C(CO)C[N+](=O)[O-] + [H] | 461.4